## Computed bonds broken and formed (isolated molecules, 298.15 K, bond dissociation enthalpies in kJ/mol, ±2 kJ/mol)

CC(C)(C)C1COC(Cl)C1 + hydrogen chloride, Cl → chloromethane, CCl + CC(C)C1COC(Cl)C1
Broken: C-C in CC(C)(C)C1COC(Cl)C1 362, Cl-H in hydrogen chloride, Cl 431
Formed: C-Cl in chloromethane, CCl 350, C-H in CC(C)C1COC(Cl)C1 408
ΔH = 793 - 758 = 35 kJ/mol

CC(C)(C)C1COC(F)C1 + hydrogen chloride, Cl → CC(C)(C)Cl + FC1CCCO1
Broken: C-C in CC(C)(C)C1COC(F)C1 352, Cl-H in hydrogen chloride, Cl 431
Formed: C-Cl in CC(C)(C)Cl 357, C-H in FC1CCCO1 413
ΔH = 783 - 770 = 13 kJ/mol